# Computed isomers (isolated molecules, 298.15 K)

## C6H7F3O (±1.9 kJ/mol)

isomer: relative enthalpy (kJ/mol)
CC(=O)C/C=C/C(F)(F)F: 6
OCCC#CCC(F)(F)F: 116
C=C(C)C(=O)CC(F)(F)F: 0

## C7H14N2S (±0.8 kJ/mol)

N[C@H]1C[C@@H]2CCS[C@H]2CN1: 8
N[C@H]1C[C@H]2CCS[C@@H]2CN1: 2
N[C@H]1C[C@H]2CCS[C@H]2CN1: 4
N[C@H]1C[C@@H]2CCS[C@@H]2CN1: 0

## C7H12NO3P (±0.9 kJ/mol)

CC(=O)O[C@H]1C(=O)N[C@H]1P(C)C: 0
CC(=O)O[C@H]1C(=O)N[C@@H]1P(C)C: 1

## C14H20N2O3 (±1.2 kJ/mol)

CN(C)c1ccc([C@](N)(O)[C@@H]2CCOC2)c(C=O)c1: 0
CN(C)c1ccc([C@](N)(O)[C@H]2CCOC2)c(C=O)c1: 6

## C15H20N4OS3 (±1.4 kJ/mol)

C#C[C@H]1N[C@H](S)[C@]2(CC[C@H](N)[C@@H]3Cc4oncc4S3)CS[C@@H]2N1: 3
C#C[C@H]1N[C@H](S)[C@]2(CC[C@@H](N)[C@H]3Cc4oncc4S3)CS[C@@H]2N1: 2
C#C[C@H]1N[C@@H](S)[C@@]2(CC[C@H](N)[C@H]3Cc4oncc4S3)CS[C@H]2N1: 0
C#C[C@H]1N[C@H](S)[C@@]2(CC[C@H](N)[C@@H]3Cc4oncc4S3)CS[C@@H]2N1: 48

## C11H10O3 (±1 kJ/mol)

C=C(/C=C/Oc1ccccc1)C(=O)O: 0
C=C(/C=C\Oc1ccccc1)C(=O)O: 1